Bond strengths (calculated, gas phase, 298.15 K, from a machine-learned potential, ±2 kJ/mol)

**CC(CS)N(C)C**

bond: radicals formed, bond dissociation enthalpy (kJ/mol)
- C-C: C[CH]N(C)C + [CH2]S, 317
- C-S: [CH2]C(C)N(C)C + [SH], 317
- C-N: C[N]C(C)CS + [CH3], 322
- C-N: C[CH]CS + C[N]C, 323
- C-C: [CH3] + CN(C)[CH]CS, 334
- S-H: CC(C[S])N(C)C + [H], 367
- C-H: C[C](CS)N(C)C + [H], 376
- C-H: [CH2]N(C)C(C)CS + [H], 383
- C-H: CC([CH]S)N(C)C + [H], 385
- C-H: [CH2]C(CS)N(C)C + [H], 427

**CC(CS)OS(C)(=O)=O**

- C-S: [CH2]C(C)OS(C)(=O)=O + [SH], 320
- C-S: CC(CS)O[S](=O)=O + [CH3], 332
- O-S: CC([O])CS + C[S](=O)=O, 346
- C-C: C[CH]OS(C)(=O)=O + [CH2]S, 351
- S-H: CC(C[S])OS(C)(=O)=O + [H], 367
- C-O: C[CH]CS + CS([O])(=O)=O, 372
- C-C: [CH3] + CS(=O)(=O)O[CH]CS, 377
- C-H: CC([CH]S)OS(C)(=O)=O + [H], 389
- C-H: C[C](CS)OS(C)(=O)=O + [H], 408
- C-H: [CH2]C(CS)OS(C)(=O)=O + [H], 433
- C-H: [CH2]S(=O)(=O)OC(C)CS + [H], 441

**CC(C[N+](=O)[O-])C(C)(C)C**

- C-N: [CH2]C(C)C(C)(C)C + O=[N+][O-], 259
- C-C: C[CH]C[N+](=O)[O-] + C[C](C)C, 347
- C-C: C[C](C)C(C)C[N+](=O)[O-] + [CH3], 355
- C-C: [CH3] + CC(C)(C)[CH]C[N+](=O)[O-], 364
- C-C: C[CH]C(C)(C)C + [CH2][N+](=O)[O-], 369
- C-H: C[C](C[N+](=O)[O-])C(C)(C)C + [H], 401
- C-H: CC([CH][N+](=O)[O-])C(C)(C)C + [H], 402
- C-H: [CH2]C(C[N+](=O)[O-])C(C)(C)C + [H], 424
- C-H: [CH2]C(C)(C)C(C)C[N+](=O)[O-] + [H], 424

**CC(C[N+](=O)[O-])C(N)=O**

- C-N: [CH2]C(C)C(N)=O + O=[N+][O-], 264
- C-C: C[CH]C(N)=O + [CH2][N+](=O)[O-], 353
- C-C: C[CH]C[N+](=O)[O-] + N[C]=O, 360
- C-C: [CH3] + NC(=O)[CH]C[N+](=O)[O-], 361
- C-H: C[C](C[N+](=O)[O-])C(N)=O + [H], 390
- C-H: CC([CH][N+](=O)[O-])C(N)=O + [H], 400
- C-N: CC([C]=O)C[N+](=O)[O-] + [NH2], 421
- C-H: [CH2]C(C[N+](=O)[O-])C(N)=O + [H], 429
- N-H: CC(C[N+](=O)[O-])C([NH])=O + [H], 471

**CC(C[N+](=O)[O-])C1CC1**

- C-N: [CH2]C(C)C1CC1 + O=[N+][O-], 264
- C-C: [CH3] + O=[N+]([O-])C[CH]C1CC1, 365
- C-C: C[CH]C1CC1 + [CH2][N+](=O)[O-], 372
- C-H: C[C](C[N+](=O)[O-])C1CC1 + [H], 398
- C-H: CC([CH][N+](=O)[O-])C1CC1 + [H], 408
- C-C: C[CH]C[N+](=O)[O-] + [CH]1CC1, 411
- C-H: [CH2]C(C[N+](=O)[O-])C1CC1 + [H], 429
- C-H: CC(C[N+](=O)[O-])[C]1CC1 + [H], 447
- C-H: CC(C[N+](=O)[O-])C1[CH]C1 + [H], 457

**CC(C[N+](=O)[O-])c1ccccc1**

- C-N: [CH2]C(C)c1ccccc1 + O=[N+][O-], 261
- C-C: C[CH]c1ccccc1 + [CH2][N+](=O)[O-], 326
- C-C: [CH3] + O=[N+]([O-])C[CH]c1ccccc1, 328
- C-H: C[C](C[N+](=O)[O-])c1ccccc1 + [H], 367
- C-H: CC([CH][N+](=O)[O-])c1ccccc1 + [H], 408
- C-C: C[CH]C[N+](=O)[O-] + [c]1ccccc1, 423
- C-H: [CH2]C(C[N+](=O)[O-])c1ccccc1 + [H], 427
- C-H: CC(C[N+](=O)[O-])c1c[c]ccc1 + [H], 472
- C-H: CC(C[N+](=O)[O-])c1[c]cccc1 + [H], 472
- C-H: CC(C[N+](=O)[O-])c1cc[c]cc1 + [H], 473